## Calculated conformers (gas phase, atoms numbered as in the SMILES, hydrogens last, from a machine-learned potential, ±0.1 kcal/mol)

### OCN1CCN(C2CC2)CC1

conformer	shape	relative energy (kcal/mol)
1	H12-O1-C2-N3 53°; O1-C2-N3-C4 69°; C5-N6-C7-C8 84°; C2 on N3 equatorial; C7 on N6 equatorial	0.00
2	H12-O1-C2-N3 -150°; O1-C2-N3-C4 69°; C5-N6-C7-C8 84°; C2 on N3 equatorial; C7 on N6 equatorial	3.03
3	H12-O1-C2-N3 -53°; O1-C2-N3-C4 167°; C5-N6-C7-C8 -53°; C2 on N3 equatorial; C7 on N6 equatorial	4.30
4	H12-O1-C2-N3 156°; O1-C2-N3-C4 -70°; C5-N6-C7-C8 148°; C2 on N3 equatorial; C7 on N6 equatorial	7.34

### OCN1CCN(CO)CC1

conformer	shape	relative energy (kcal/mol)
1	H11-O1-C2-N3 -54°; O1-C2-N3-C4 168°; C5-N6-C7-O8 69°; N6-C7-O8-H20 54°; C2 on N3 equatorial; C7 on N6 equatorial	0.00
2	H11-O1-C2-N3 -54°; O1-C2-N3-C4 -69°; C5-N6-C7-O8 67°; N6-C7-O8-H20 -75°; C2 on N3 equatorial; C7 on N6 equatorial	0.10
3	H11-O1-C2-N3 179°; O1-C2-N3-C4 -64°; C5-N6-C7-O8 70°; N6-C7-O8-H20 52°; C2 on N3 equatorial; C7 on N6 equatorial	1.04
4	H11-O1-C2-N3 -53°; O1-C2-N3-C4 -70°; C5-N6-C7-O8 -167°; N6-C7-O8-H20 -153°; C2 on N3 equatorial; C7 on N6 equatorial	2.99
5	H11-O1-C2-N3 146°; O1-C2-N3-C4 -69°; C5-N6-C7-O8 60°; N6-C7-O8-H20 74°; C2 on N3 equatorial; C7 on N6 equatorial	3.22

### ON1CCN(C(F)(F)F)CC1

conformer	shape	relative energy (kcal/mol)
1	H12-O1-N2-C3 122°; C4-N5-C6-F7 56°; O1 on N2 equatorial; C6 on N5 equatorial	0.00
2	H12-O1-N2-C3 -122°; C4-N5-C6-F7 53°; O1 on N2 equatorial; C6 on N5 axial	1.87
3	H12-O1-N2-C3 60°; C4-N5-C6-F7 -176°; O1 on N2 equatorial; C6 on N5 equatorial	2.27
4	H12-O1-N2-C3 121°; C4-N5-C6-F7 173°; O1 on N2 axial; C6 on N5 axial	2.86
5	H12-O1-N2-C3 60°; C4-N5-C6-F7 53°; O1 on N2 equatorial; C6 on N5 axial	3.88

### ON1CCN(Cc2ccccc2)CC1

conformer	shape	relative energy (kcal/mol)
1	H15-O1-N2-C3 122°; C4-N5-C6-C7 68°; N5-C6-C7-C8 -140°; O1 on N2 equatorial; C6 on N5 equatorial	0.00
2	H15-O1-N2-C3 122°; C4-N5-C6-C7 -172°; N5-C6-C7-C8 -122°; O1 on N2 axial; C6 on N5 equatorial	1.23
3	H15-O1-N2-C3 122°; C4-N5-C6-C7 63°; N5-C6-C7-C8 89°; O1 on N2 axial; C6 on N5 equatorial	2.73
4	H15-O1-N2-C3 122°; C4-N5-C6-C7 65°; N5-C6-C7-C8 54°; O1 on N2 axial; C6 on N5 axial	4.76